Computed enthalpies of homolysis (gas phase, 298.15 K, some bonds left out, ±2 kJ/mol):

C=CCNC(=O)NCC=O

bond: radicals formed | enthalpy of homolysis (kJ/mol)
C-N: [CH2]C=C (allyl radical) + [NH]C(=O)NCC=O | 321
C-H: C=CCNC(=O)N[CH]C=O + [H] (hydrogen atom) | 328
C-C: [CH2]NC(=O)NCC=C + [CH]=O (formyl radical) | 330
C-H: C=C[CH]NC(=O)NCC=O + [H] (hydrogen atom) | 331
C-N: C=CCNC([NH])=O + [CH2]C=O | 354
C-H: C=CCNC(=O)NC[C]=O + [H] (hydrogen atom) | 380
C-C: [CH]=C (vinyl radical) + [CH2]NC(=O)NCC=O | 394
C-N: C=CCN[C]=O + [NH]CC=O | 398
C-N: C=CC[NH] + O=[C]NCC=O | 399
N-H: C=CC[N]C(=O)NCC=O + [H] (hydrogen atom) | 431
N-H: C=CCNC(=O)[N]CC=O + [H] (hydrogen atom) | 436
C-H: C=[C]CNC(=O)NCC=O + [H] (hydrogen atom) | 458
C-H: [CH]=CCNC(=O)NCC=O + [H] (hydrogen atom) | 464

NC(=O)c1ccccc1[N+](=O)[O-]

C-N: NC(=O)c1[c]cccc1 + O=[N+][O-] | 273
C-C: N[C]=O + O=[N+]([O-])c1[c]cccc1 | 406
N-H: [NH]C(=O)c1ccccc1[N+](=O)[O-] + [H] (hydrogen atom) | 462
C-H: NC(=O)c1cc[c]cc1[N+](=O)[O-] + [H] (hydrogen atom) | 474
C-H: NC(=O)c1c[c]ccc1[N+](=O)[O-] + [H] (hydrogen atom) | 475
C-H: NC(=O)c1ccc[c]c1[N+](=O)[O-] + [H] (hydrogen atom) | 481
C-H: NC(=O)c1[c]cccc1[N+](=O)[O-] + [H] (hydrogen atom) | 482

CC(C)CSCc1ccccc1

C-S: CC(C)C[S] + [CH2]c1ccccc1 (benzyl radical) | 262
C-S: [CH2]C(C)C + [S]Cc1ccccc1 | 318
C-C: C[CH]C (isopropyl radical) + [CH2]SCc1ccccc1 | 342
C-H: CC(C)CS[CH]c1ccccc1 + [H] (hydrogen atom) | 357
C-C: [CH3] (methyl radical) + C[CH]CSCc1ccccc1 | 365
C-H: CC(C)[CH]SCc1ccccc1 + [H] (hydrogen atom) | 394
C-H: C[C](C)CSCc1ccccc1 + [H] (hydrogen atom) | 401
C-C: [CH2]SCC(C)C + [c]1ccccc1 (phenyl radical) | 402
C-H: [CH2]C(C)CSCc1ccccc1 + [H] (hydrogen atom) | 426
C-H: CC(C)CSCc1c[c]ccc1 + [H] (hydrogen atom) | 471
C-H: CC(C)CSCc1cc[c]cc1 + [H] (hydrogen atom) | 472
C-H: CC(C)CSCc1[c]cccc1 + [H] (hydrogen atom) | 473

CCc1ccc2cccc(CO)c2c1

C-C: [CH3] (methyl radical) + [CH2]c1ccc2cccc(CO)c2c1 | 321
C-O: [CH2]c1cccc2ccc(CC)cc12 + [OH] (hydroxyl radical) | 337
C-H: CCc1ccc2cccc([CH]O)c2c1 + [H] (hydrogen atom) | 347
C-H: C[CH]c1ccc2cccc(CO)c2c1 + [H] (hydrogen atom) | 361
C-C: CCc1ccc2ccc[c]c2c1 + [CH2]O | 416
C-H: [CH2]Cc1ccc2cccc(CO)c2c1 + [H] (hydrogen atom) | 425
C-C: [CH2]C (ethyl radical) + OCc1cccc2cc[c]cc12 | 429
O-H: CCc1ccc2cccc(C[O])c2c1 + [H] (hydrogen atom) | 441
C-H: CCc1[c]cc2cccc(CO)c2c1 + [H] (hydrogen atom) | 470
C-H: CCc1ccc2cc[c]c(CO)c2c1 + [H] (hydrogen atom) | 471
C-H: CCc1[c]c2c(CO)cccc2cc1 + [H] (hydrogen atom) | 472
C-H: CCc1c[c]c2cccc(CO)c2c1 + [H] (hydrogen atom) | 472
C-H: CCc1ccc2c[c]cc(CO)c2c1 + [H] (hydrogen atom) | 472
C-H: CCc1ccc2[c]ccc(CO)c2c1 + [H] (hydrogen atom) | 473

COCC(=O)NC1CC2CCCC2C1

C-O: C[O] (methoxy radical) + [CH2]C(=O)NC1CC2CCCC2C1 | 347
C-O: [CH3] (methyl radical) + [O]CC(=O)NC1CC2CCCC2C1 | 349
C-C: [CH2]OC + O=[C]NC1CC2CCCC2C1 | 356
C-H: CO[CH]C(=O)NC1CC2CCCC2C1 + [H] (hydrogen atom) | 374
C-H: COCC(=O)N[C]1CC2CCCC2C1 + [H] (hydrogen atom) | 395
C-H: [CH2]OCC(=O)NC1CC2CCCC2C1 + [H] (hydrogen atom) | 405
C-H: COCC(=O)NC1C[C]2CCCC2C1 + [H] (hydrogen atom) | 409
C-H: COCC(=O)NC1CC2[CH]CCC2C1 + [H] (hydrogen atom) | 411
C-H: COCC(=O)NC1CC2C[CH]CC2C1 + [H] (hydrogen atom) | 415
C-H: COCC(=O)NC1[CH]C2CCCC2C1 + [H] (hydrogen atom) | 415
C-N: COC[C]=O + [NH]C1CC2CCCC2C1 | 416
C-N: COCC([NH])=O + [CH]1CC2CCCC2C1 | 420
N-H: COCC(=O)[N]C1CC2CCCC2C1 + [H] (hydrogen atom) | 459

CCC(CCN(C)C)NC(C)=O

C-N: CCC(CC[N]C)NC(C)=O + [CH3] (methyl radical) | 327
C-C: [CH2]C (ethyl radical) + CC(=O)N[CH]CCN(C)C | 340
C-N: [CH2]CC(CC)NC(C)=O + C[N]C | 342
C-C: [CH2]C(CC)NC(C)=O + [CH2]N(C)C | 349
C-C: CC[CH]NC(C)=O + [CH2]CN(C)C | 358
C-C: CCC(CCN(C)C)N[C]=O + [CH3] (methyl radical) | 368
C-C: [CH3] (methyl radical) + [CH2]C(CCN(C)C)NC(C)=O | 377
C-H: CC[C](CCN(C)C)NC(C)=O + [H] (hydrogen atom) | 389
C-H: [CH2]N(C)CCC(CC)NC(C)=O + [H] (hydrogen atom) | 392
C-H: CCC(C[CH]N(C)C)NC(C)=O + [H] (hydrogen atom) | 396
C-N: CC[CH]CCN(C)C + CC([NH])=O | 411
C-H: [CH2]C(=O)NC(CC)CCN(C)C + [H] (hydrogen atom) | 411
C-N: CCC([NH])CCN(C)C + C[C]=O (acetyl radical) | 413
C-H: CCC([CH]CN(C)C)NC(C)=O + [H] (hydrogen atom) | 415
C-H: C[CH]C(CCN(C)C)NC(C)=O + [H] (hydrogen atom) | 416
C-H: [CH2]CC(CCN(C)C)NC(C)=O + [H] (hydrogen atom) | 422
N-H: CCC(CCN(C)C)[N]C(C)=O + [H] (hydrogen atom) | 449